## Calculated reaction energies (isolated molecules, 298.15 K, ±0.02 to 0.05 eV)

reaction	type	reaction enthalpy (eV)	ΔG (eV)
C=CC1CCCN1 + O (water) = CC(O)C1CCCN1	addition of water to the C=C bond	-0.666	-0.151
CC1c2c(cccc2[Si](C)(C)COC(C#N)P(C)C)CC1C(F)F + ClCl (chlorine) = CC1c2c(cccc2[Si](C)(CCl)COC(C#N)P(C)C)CC1C(F)F + Cl (hydrogen chloride)	chlorination of a saturated carbon	-0.928	-0.895
CP(C)(=O)Cc1ccc([N+](=O)[O-])cc1 + 3 [H][H] (hydrogen) = CP(C)(=O)Cc1ccc(N)cc1 + 2 O (water)	reduction of the nitro group with hydrogen	-4.728	-4.589
C#CC(CS)CCC=C + C=CC=C (1,3-butadiene) = C#CC(CS)CCC1CC=CCC1	Diels-Alder reaction with 1,3-butadiene	-1.707	-1.047